**Conformers of CC[C@@H]1[C@H](C#N)NCC[C@@H]1C(=O)c1cccnc1N (calculated, gas phase, atoms numbered as in the SMILES, hydrogens last, ±0.004 eV)**

| conformer | shape | ΔE (eV) |
| --- | --- | --- |
| 1 | C1-C2-C3-C4 -175°; C9-C10-C11-O12 -95°; C10-C11-C13-C14 1°; N17-C18-N19-H36 -2°; C2 on C3 equatorial; C5 on C4 axial; C11 on C10 axial; hydrogen bond N19-H···O12 1.90 Å | 0.000 |
| 2 | C1-C2-C3-C4 -59°; C9-C10-C11-O12 -94°; C10-C11-C13-C14 0°; N17-C18-N19-H36 -1°; C2 on C3 equatorial; C5 on C4 axial; C11 on C10 axial; hydrogen bond N19-H···O12 1.90 Å | 0.011 |
| 3 | C1-C2-C3-C4 -105°; C9-C10-C11-O12 -115°; C10-C11-C13-C14 11°; N17-C18-N19-H36 4°; C2 on C3 axial; C5 on C4 equatorial; C11 on C10 equatorial; hydrogen bond N19-H···O12 1.91 Å | 0.025 |
| 4 | C1-C2-C3-C4 -57°; C9-C10-C11-O12 -32°; C10-C11-C13-C14 -15°; N17-C18-N19-H36 7°; C2 on C3 equatorial; C5 on C4 axial; C11 on C10 axial; hydrogen bond N19-H···O12 1.91 Å | 0.102 |
| 5 | C1-C2-C3-C4 -101°; C9-C10-C11-O12 6°; C10-C11-C13-C14 137°; N17-C18-N19-H36 12°; C2 on C3 axial; C5 on C4 equatorial; C11 on C10 equatorial | 0.183 |